## Tautomers, calculated (gas phase, 298.15 K, ±0.02 eV)

| tautomer A | tautomer B | ΔH (A to B) (eV) | ΔG (A to B) (eV) |
| --- | --- | --- | --- |
| C=CSC(C=C)CC(=C)O | C=CSC(C=C)CC(C)=O | -0.509 | -0.505 |
| C=CSC(C=C)C=C(C)O | C=CSC(C=C)CC(C)=O | -0.407 | -0.408 |